Calculated vibrations (isolated molecules, harmonic)

COc1ccc([C@@H]2C=C[C@H](C(F)(F)F)C=C2)cc1, C14H13F3O

Frequencies (harmonic, cm-1): 25, 29, 46, 70, 100, 109, 178, 197, 206, 239, 268, 283, 343, 353, 392, 394, 423, 471, 493, 522, 551, 559, 579, 590, 594, 645, 663, 735, 744, 756, 806, 828, 844, 870, 894, 921, 932, 954, 976, 996, 1000, 1005, 1029, 1031, 1082, 1117, 1127, 1153, 1183, 1188, 1197, 1204, 1212, 1217, 1225, 1264, 1292, 1301, 1336, 1348, 1356, 1362, 1366, 1408, 1444, 1456, 1480, 1507, 1518, 1553, 1630, 1662, 1689, 1736, 3009, 3022, 3022, 3090, 3159, 3164, 3165, 3170, 3182, 3188, 3189, 3205, 3219
Zero-point energy: 151.6 kcal/mol
Entropy at 298.15 K (vibrations below 60 cm^-1 counted as 60): 525.9 J/(mol K)
Rotational constants (GHz): 0.863, 0.204, 0.182

COc1ccc([C@@H]2C=C[C@@H](C(F)(F)F)C=C2)cc1, C14H13F3O

Frequencies (harmonic, cm-1): 19, 22, 49, 77, 88, 94, 151, 183, 219, 245, 270, 300, 350, 352, 392, 413, 427, 455, 464, 528, 553, 568, 572, 590, 599, 646, 665, 734, 743, 763, 806, 824, 845, 868, 895, 921, 932, 945, 977, 994, 996, 1005, 1031, 1031, 1083, 1120, 1126, 1155, 1183, 1187, 1194, 1201, 1213, 1222, 1226, 1254, 1292, 1305, 1337, 1344, 1359, 1363, 1365, 1408, 1444, 1455, 1480, 1506, 1518, 1552, 1630, 1663, 1689, 1736, 3009, 3020, 3021, 3089, 3158, 3164, 3164, 3170, 3175, 3188, 3189, 3205, 3218
Zero-point energy: 151.5 kcal/mol
Entropy at 298.15 K (vibrations below 60 cm^-1 counted as 60): 527.7 J/(mol K)
Rotational constants (GHz): 1.601, 0.149, 0.148

COCCN(C)/C=C\NC(C)=O, C8H16N2O2

Frequencies (harmonic, cm-1): 41, 55, 66, 74, 90, 112, 138, 158, 202, 208, 216, 242, 299, 329, 417, 431, 439, 520, 552, 610, 621, 706, 737, 768, 799, 848, 930, 959, 997, 1008, 1024, 1061, 1067, 1083, 1142, 1152, 1155, 1182, 1198, 1242, 1246, 1291, 1307, 1315, 1349, 1394, 1405, 1414, 1418, 1460, 1475, 1486, 1497, 1498, 1501, 1504, 1507, 1514, 1519, 1565, 1726, 1758, 2964, 2971, 3014, 3030, 3053, 3079, 3082, 3087, 3106, 3129, 3135, 3136, 3148, 3160, 3247, 3499
Zero-point energy: 152.8 kcal/mol
Entropy at 298.15 K (vibrations below 60 cm^-1 counted as 60): 501.1 J/(mol K)
Rotational constants (GHz): 1.237, 0.640, 0.475

C#CCNC[N+](=O)[O-], C4H6N2O2

Frequencies (harmonic, cm-1): 45, 52, 145, 179, 299, 325, 360, 500, 553, 563, 647, 680, 682, 751, 877, 909, 983, 1019, 1125, 1236, 1270, 1296, 1345, 1392, 1411, 1481, 1510, 1532, 1618, 2183, 3019, 3100, 3106, 3177, 3462, 3573
Zero-point energy: 66.3 kcal/mol
Entropy at 298.15 K (vibrations below 60 cm^-1 counted as 60): 377.1 J/(mol K)
Rotational constants (GHz): 3.735, 1.293, 1.140